## Reaction thermochemistry (calculated, gas phase, 298.15 K, ±0.4 to 0.9 kcal/mol)

reaction: heat of reaction (kcal/mol); ΔG (kcal/mol)
O=C(F)Cc1ccc(Cl)cc1 + ClCl ⇌ O=C(F)Cc1ccc(Cl)cc1Cl + Cl: -29.4; -28.6
O=C(F)Cc1ccc(Cl)cc1 + O[N+](=O)[O-] ⇌ O=C(F)Cc1ccc(Cl)cc1[N+](=O)[O-] + O: -27.4; -25.2
O=C(F)Cc1ccc(Cl)cc1 + ClCl ⇌ O=C(F)Cc1ccc(Cl)c(Cl)c1 + Cl: -27.3; -26.6
O=C(F)Cc1ccc(Cl)cc1 + ClCl ⇌ O=C(F)C(Cl)c1ccc(Cl)cc1 + Cl: -23.7; -22.9
O=C(F)Cc1ccc(Cl)cc1 + C ⇌ CC(=O)F + Cc1ccc(Cl)cc1: 0.0; -2.8
O=C(F)Cc1ccc(Cl)cc1 + O[N+](=O)[O-] ⇌ O=C(F)Cc1ccc(Cl)c([N+](=O)[O-])c1 + O: -22.8; -21.4
O=C(F)Cc1ccc(Cl)cc1 + C ⇌ CCc1ccc(Cl)cc1 + O=CF: 8.5; 6.5
O=C(O)c1noc(S)n1 ⇌ Sc1ncno1 + O=C=O: -11.5; -22.0
O=C(O)c1noc(S)n1 + CO ⇌ COC(=O)c1noc(S)n1 + O: -5.6; -4.4
O=C(O)c1noc(S)n1 + CN ⇌ CNC(=O)c1noc(S)n1 + O: -11.6; -11.2
O=C(O)c1noc(S)n1 + C ⇌ Cc1noc(S)n1 + O=CO: -1.9; -4.0
O=C(NCS)NCc1ccccc1 + O[N+](=O)[O-] ⇌ O=C(NCS)NCc1ccc([N+](=O)[O-])cc1 + O: -31.2; -29.3
O=C(NCS)NCc1ccccc1 + ClCl ⇌ O=C(NCc1ccccc1)NC(S)Cl + Cl: -27.5; -26.6
O=C(NCS)NCc1ccccc1 + O ⇌ NCc1ccccc1 + O=C(O)NCS: 4.4; 2.3
O=C(NCS)NCc1ccccc1 + O ⇌ NCS + O=C(O)NCc1ccccc1: 3.1; 1.3
O=C(NCS)NCc1ccccc1 + C ⇌ CNC(=O)NCS + Cc1ccccc1: 3.7; 0.2
O=C(NCS)NCc1ccccc1 + ClCl ⇌ O=C(NCS)NCc1ccccc1Cl + Cl: -29.1; -28.4
O=C(NCS)NCc1ccccc1 + ClCl ⇌ O=C(NCS)NC(Cl)c1ccccc1 + Cl: -28.9; -28.5
O=C(NCS)NCc1ccccc1 + O[N+](=O)[O-] ⇌ O=C(NCS)NCc1cccc([N+](=O)[O-])c1 + O: -30.8; -29.0
COC1CCC(CN)CC1 + C ⇌ CN + COC1CCC(C)CC1: 4.1; 2.2
COC1CCC(CN)CC1 + ClCl ⇌ COC1CCC(C(N)Cl)CC1 + Cl: -36.3; -35.2
COC1CCC(CN)CC1 + ClCl ⇌ NCC1CCC(OCCl)CC1 + Cl: -33.0; -32.1
COC(=O)c1ccc(C(=O)O)nn1 + C ⇌ COC=O + Cc1ccc(C(=O)O)nn1: 3.1; 0.3
COC(=O)c1ccc(C(=O)O)nn1 + CN ⇌ CNC(=O)c1ccc(C(=O)OC)nn1 + O: -10.8; -10.5
COC(=O)c1ccc(C(=O)O)nn1 + O ⇌ CO + O=C(O)c1ccc(C(=O)O)nn1: 3.2; 2.7
COC(=O)c1ccc(C(=O)O)nn1 + ClCl ⇌ COC(=O)c1nnc(C(=O)O)cc1Cl + Cl: -23.4; -23.0
COC(=O)c1ccc(C(=O)O)nn1 ⇌ COC(=O)c1cccnn1 + O=C=O: -4.6; -15.5
COC(=O)c1ccc(C(=O)O)nn1 + ClCl ⇌ COC(=O)c1cc(Cl)c(C(=O)O)nn1 + Cl: -22.9; -22.4
COC(=O)c1ccc(C(=O)O)nn1 + C ⇌ COC(=O)c1ccc(C)nn1 + O=CO: 6.7; 3.6
COC(=O)c1ccc(C(=O)O)nn1 + O[N+](=O)[O-] ⇌ COC(=O)c1nnc(C(=O)O)cc1[N+](=O)[O-] + O: -18.2; -16.9
CC(=O)CCC(C=O)CC(C)=O + ClCl ⇌ CC(=O)CC(C=O)CCC(=O)CCl + Cl: -22.9; -23.2
CC(=O)CCC(C=O)CC(C)=O + [H][H] ⇌ CC(=O)CC(C=O)CCC(C)O: -11.8; -4.0
CC(=O)CCC(C=O)CC(C)=O + NO ⇌ CC(=O)CCC(C=O)CC(C)=NO + O: -9.4; -8.5
CC(=O)CCC(C=O)CC(C)=O + O ⇌ CC(=O)CCC(CC(C)=O)C(O)O: -5.6; 5.7
CC(=O)CCC(C=O)CC(C)=O + C#N ⇌ CC(=O)CC(C=O)CCC(C)(O)C#N: -7.5; 2.7
CC(=O)CCC(C=O)CC(C)=O + C ⇌ CC=O + CCCC(C=O)CC(C)=O: 11.6; 7.7
CC(=O)CCC(C=O)CC(C)=O + CO ⇌ COC(O)C(CCC(C)=O)CC(C)=O: -9.9; 1.9
CC(=O)CCC(C=O)CC(C)=O + [H][H] ⇌ CC(=O)CCC(C=O)CC(C)O: -10.6; -2.7
OC(O)CCCl ⇌ OC=CCCl + O: 15.9; 4.4
OC(O)CCCl + ClCl ⇌ OC(O)CC(Cl)Cl + Cl: -27.0; -26.7
OC(O)CCCl + ClCl ⇌ OC(O)(Cl)CCCl + Cl: -34.3; -33.5
OC(O)CCCl + C ⇌ CC(O)O + CCCl: 2.3; 0.0
OC(O)CCCl ⇌ O=C(O)CCCl + [H][H]: 2.5; -6.8
OC(O)CCCl ⇌ C=CC(O)O + Cl: 16.7; 5.9
OC(O)CCCl + C ⇌ CCC(O)O + CCl: 4.5; 2.9
OC(O)CCCl + O ⇌ OCCC(O)O + Cl: 4.3; 5.0
CC(=O)NC1COC(NC(C)=O)C1 + ClCl ⇌ CC(=O)NC1COC(Cl)(NC(C)=O)C1 + Cl: -32.0; -31.8
CC(=O)NC1COC(NC(C)=O)C1 + C ⇌ CC + CC(=O)NC1COC(NC=O)C1: 9.0; 8.8
CC(=O)NC1COC(NC(C)=O)C1 + ClCl ⇌ CC(=O)NC1CC(NC(=O)CCl)CO1 + Cl: -26.7; -25.5
CC(=O)NC1COC(NC(C)=O)C1 + O ⇌ CC(=O)NC1COC(N)C1 + CC(=O)O: 3.7; 1.9
CC(=O)NC1COC(NC(C)=O)C1 + C ⇌ CC + CC(=O)NC1CC(NC=O)CO1: 8.8; 8.6
CC(=O)NC1COC(NC(C)=O)C1 + O ⇌ CC(=O)NC1CC(N)CO1 + CC(=O)O: 5.4; 3.4